Calculated reaction enthalpies from bond strengths (isolated molecules, 298.15 K, bond dissociation enthalpies in kJ/mol, ±2 kJ/mol):

COC(C)(CF)OC + hydrogen bromide, Br -> COC(C)(Br)OC + fluoromethane, CF: ΔH 13.1 kJ/mol
  broken: C-C in COC(C)(CF)OC 370.1, Br-H in hydrogen bromide, Br 364.7
  formed: C-Br in COC(C)(Br)OC 299.0, C-H in fluoromethane, CF 422.7